Computed bonds broken and formed (gas phase, 298.15 K, bond dissociation enthalpies in kJ/mol, from a machine-learned potential, ±2 kJ/mol)

C#Cc1cocc1SC + ClCl (chlorine) → Cl (hydrogen chloride) + C#Cc1c(SC)coc1Cl; broken H-C in C#Cc1cocc1SC 502, Cl-Cl in ClCl (chlorine) 242; formed H-Cl in Cl (hydrogen chloride) 431, C-Cl in C#Cc1c(SC)coc1Cl 423; ΔH 744 - 854 = -110 kJ/mol

C#Cc1cscc1Cl + Br (hydrogen bromide) → C#Cc1cscc1Br + Cl (hydrogen chloride); broken C-Cl in C#Cc1cscc1Cl 411, Br-H in Br (hydrogen bromide) 365; formed C-Br in C#Cc1cscc1Br 351, Cl-H in Cl (hydrogen chloride) 431; ΔH 776 - 782 = -6 kJ/mol

OCC=COCB(O)O + C (methane) → CCO (ethanol) + C=COCB(O)O; broken C-C in OCC=COCB(O)O 421, C-H in C (methane) 438; formed C-C in CCO (ethanol) 364, C-H in C=COCB(O)O 479; ΔH 859 - 843 = 16 kJ/mol

NCc1ccc(S)[nH]1 + ClCl (chlorine) → NCc1[nH]c(S)cc1Cl + Cl (hydrogen chloride); broken C-H in NCc1ccc(S)[nH]1 498, Cl-Cl in ClCl (chlorine) 242; formed C-Cl in NCc1[nH]c(S)cc1Cl 426, H-Cl in Cl (hydrogen chloride) 431; ΔH 740 - 857 = -117 kJ/mol